**Enthalpies of homolysis (calculated, gas phase, 298.15 K, ±0.5 kcal/mol)**

CCCC(Br)Cc1ccccc1

bond	radicals formed	enthalpy of homolysis (kcal/mol)
C-Br	CCC[CH]Cc1ccccc1 + [Br]	72.3
C-C	CCC[CH]Br + [CH2]c1ccccc1	77.5
C-C	[CH2]C + [CH2]C(Br)Cc1ccccc1	87.4
C-H	CCCC(Br)[CH]c1ccccc1 + [H]	87.5
C-C	[CH3] + [CH2]CC(Br)Cc1ccccc1	89.6
C-C	[CH2]CC + Br[CH]Cc1ccccc1	89.9
C-H	CC[CH]C(Br)Cc1ccccc1 + [H]	96.3
C-H	CCC[C](Br)Cc1ccccc1 + [H]	97.2
C-H	C[CH]CC(Br)Cc1ccccc1 + [H]	99.0
C-C	[CH2]C(Br)CCC + [c]1ccccc1	101.2
C-H	[CH2]CCC(Br)Cc1ccccc1 + [H]	101.5
C-H	CCCC(Br)Cc1c[c]ccc1 + [H]	112.6
C-H	CCCC(Br)Cc1[c]cccc1 + [H]	112.7
C-H	CCCC(Br)Cc1cc[c]cc1 + [H]	113.0

CSC=CCC#N

bond	radicals formed	enthalpy of homolysis (kcal/mol)
C-S	[CH3] + N#CCC=C[S]	68.0
C-H	CSC=C[CH]C#N + [H]	77.2
C-S	C[S] + [CH]=CCC#N	86.0
C-C	[CH]=CSC + [CH2]C#N	94.1
C-H	[CH2]SC=CCC#N + [H]	94.3
C-C	[CH2]C=CSC + [C]#N	102.3
C-H	CS[C]=CCC#N + [H]	103.7
C-H	CSC=[C]CC#N + [H]	110.7